## Torsional energies (computed, isolated molecules, the rest relaxed at each angle, atoms numbered as in the SMILES, hydrogens last, machine-learned potential, ±0.1 kcal/mol)

### Fc1ccc(-c2cnc[nH]2)cc1

C4-C5-C6-C7 angle (degrees),relative energy (kcal/mol)
-165,0.1
-150,0.0
-135,0.3
-120,1.0
-105,1.8
-90,2.1
-75,1.8
-60,1.0
-45,0.3
-30,0.0
-15,0.1
0,0.3
15,0.1
30,0.0
45,0.3
60,1.0
75,1.8
90,2.1
105,1.8
120,1.0
135,0.3
150,0.0
165,0.1
180,0.3

### C#CCBCF

C2-C3-B4-C5 angle (degrees),relative energy (kcal/mol)
-165,0.1
-150,0.3
-135,0.6
-120,0.7
-105,0.4
-90,0.1
-75,0.7
-60,1.7
-45,2.3
-30,2.5
-15,2.5
0,2.5
15,2.5
30,2.5
45,2.3
60,1.7
75,0.7
90,0.1
105,0.4
120,0.7
135,0.6
150,0.3
165,0.1
180,0.0

### CS(=O)(=O)[C@@H]1CN1

C1-S2-C5-C6 angle (degrees),relative energy (kcal/mol)
-165,3.2
-150,4.4
-135,4.4
-120,3.4
-105,2.1
-90,1.1
-75,0.8
-60,1.4
-45,2.9
-30,4.4
-15,5.4
0,5.7
15,5.8
30,6.2
45,6.5
60,6.8
75,7.0
90,6.3
105,4.5
120,2.2
135,0.6
150,0.0
165,0.3
180,1.5

### C[Si](C)(C)O/C=C/Cl

C1-Si2-O5-C6 angle (degrees),relative energy (kcal/mol)
-165,0.1
-150,0.2
-135,0.5
-120,0.5
-105,0.4
-90,0.2
-75,0.1
-60,0.0
-45,0.1
-30,0.2
-15,0.4
0,0.5
15,0.4
30,0.2
45,0.1
60,0.0
75,0.1
90,0.2
105,0.4
120,0.5
135,0.5
150,0.2
165,0.1
180,0.0